# Vibrations (calculated, gas phase, harmonic)

## C=C(/C=C/C(C)=O)c1ccc(C#N)cc1, C13H11NO

Frequencies (harmonic, cm-1): 35, 39, 55, 92, 119, 127, 143, 172, 182, 231, 243, 302, 364, 408, 410, 486, 532, 533, 552, 580, 612, 624, 664, 668, 713, 759, 808, 859, 864, 872, 914, 937, 956, 981, 995, 1007, 1018, 1040, 1046, 1126, 1141, 1199, 1200, 1221, 1294, 1300, 1331, 1334, 1370, 1397, 1432, 1448, 1473, 1484, 1546, 1599, 1640, 1656, 1667, 1755, 2281, 3041, 3110, 3151, 3161, 3168, 3179, 3194, 3194, 3211, 3212, 3246
Zero-point energy: 530.6 kJ/mol
Entropy at 298.15 K (vibrations below 60 cm^-1 counted as 60): 502.4 J/(mol K)
Rotational constants (GHz): 1.111, 0.285, 0.240

## C=C(/C=C\C(C)=O)c1ccc(C(F)(F)F)cc1, C13H11F3O

Frequencies (harmonic, cm-1): 4, 26, 45, 53, 70, 111, 119, 130, 177, 205, 230, 258, 304, 356, 384, 405, 411, 436, 490, 511, 545, 570, 585, 610, 634, 653, 690, 725, 741, 769, 788, 798, 844, 853, 868, 927, 961, 976, 986, 990, 999, 1036, 1049, 1089, 1127, 1137, 1173, 1203, 1206, 1212, 1228, 1315, 1340, 1354, 1363, 1392, 1422, 1436, 1461, 1472, 1483, 1558, 1620, 1637, 1666, 1674, 1751, 3039, 3109, 3148, 3151, 3164, 3170, 3184, 3198, 3202, 3218, 3244
Zero-point energy: 547.1 kJ/mol
Entropy at 298.15 K (vibrations below 60 cm^-1 counted as 60): 537.2 J/(mol K)
Rotational constants (GHz): 0.835, 0.277, 0.239

## C=C(/C=C/C(C)=O)c1ccc([N+](=O)[O-])cc1, C12H11NO3

Frequencies (harmonic, cm-1): 30, 37, 43, 63, 96, 122, 132, 166, 179, 189, 249, 282, 309, 357, 419, 424, 478, 517, 545, 560, 597, 620, 634, 656, 704, 723, 766, 780, 856, 868, 871, 882, 914, 937, 956, 989, 1001, 1006, 1017, 1035, 1046, 1118, 1131, 1144, 1197, 1199, 1294, 1312, 1332, 1338, 1369, 1386, 1398, 1430, 1448, 1473, 1483, 1535, 1584, 1637, 1649, 1650, 1667, 1755, 3040, 3108, 3150, 3162, 3167, 3178, 3197, 3198, 3234, 3235, 3246
Zero-point energy: 541.3 kJ/mol
Entropy at 298.15 K (vibrations below 60 cm^-1 counted as 60): 519.6 J/(mol K)
Rotational constants (GHz): 0.997, 0.238, 0.206